## Bonds broken and formed, computed (gas phase, 298.15 K, bond dissociation enthalpies in kJ/mol, machine-learned potential, ±2 kJ/mol)

[N-]=[N+]=NC(=O)CC(=O)OCC(=O)O + OO -> [N-]=[N+]=NC(=O)CC(=O)O + O=C(O)COO; broken C-O in [N-]=[N+]=NC(=O)CC(=O)OCC(=O)O 423.4, O-O in OO 209.5; formed C-O in [N-]=[N+]=NC(=O)CC(=O)O 456.7, O-O in O=C(O)COO 196.7; ΔH 632.9 - 653.4 = -20.5 kJ/mol

COC(=O)c1cc(OC)[nH]n1 + ClCl -> COC(=O)c1cc(OCCl)[nH]n1 + Cl; broken C-H in COC(=O)c1cc(OC)[nH]n1 416.0, Cl-Cl in ClCl 242.0; formed C-Cl in COC(=O)c1cc(OCCl)[nH]n1 346.1, H-Cl in Cl 431.1; ΔH 658.0 - 777.2 = -119.2 kJ/mol

CSCCCF + [H][H] -> F + CCCSC; broken F-C in CSCCCF 474.1, H-H in [H][H] 435.4; formed F-H in F 570.3, C-H in CCCSC 424.1; ΔH 909.5 - 994.4 = -84.9 kJ/mol